Calculated conformers (isolated molecules, atoms numbered as in the SMILES, hydrogens last, ±0.4 kJ/mol):

**C#Cc1oc(C(N)=O)cc1NC(C)=O**

| conformer | shape | ΔE (kJ/mol) |
| --- | --- | --- |
| 1 | O4-C5-C6-N7 0°; C5-C6-N7-H16 -1°; C9-C10-N11-C12 2°; C10-N11-C12-C13 178° | 0.0 |
| 2 | O4-C5-C6-N7 -179°; C5-C6-N7-H16 -177°; C9-C10-N11-C12 -1°; C10-N11-C12-C13 -178° | 10.6 |
| 3 | O4-C5-C6-N7 -1°; C5-C6-N7-H16 178°; C9-C10-N11-C12 0°; C10-N11-C12-C13 0° | 11.3 |
| 4 | O4-C5-C6-N7 1°; C5-C6-N7-H16 -179°; C9-C10-N11-C12 115°; C10-N11-C12-C13 1° | 13.6 |
| 5 | O4-C5-C6-N7 -1°; C5-C6-N7-H16 -179°; C9-C10-N11-C12 -132°; C10-N11-C12-C13 178° | 14.5 |

**C[Si](C)(C)c1ccnc(CCc2ccn[nH]2)c1**

| conformer | shape | ΔE (kJ/mol) |
| --- | --- | --- |
| 1 | C1-Si2-C5-C6 120°; N8-C9-C10-C11 -74°; C9-C10-C11-C12 -55°; C10-C11-C12-C13 -85° | 0.0 |
| 2 | C1-Si2-C5-C6 -7°; N8-C9-C10-C11 79°; C9-C10-C11-C12 -85°; C10-C11-C12-C13 -149°; hydrogen bond N16-H···N8 1.97 Å | 0.8 |
| 3 | C1-Si2-C5-C6 73°; N8-C9-C10-C11 81°; C9-C10-C11-C12 -84°; C10-C11-C12-C13 -149°; hydrogen bond N16-H···N8 1.98 Å | 1.0 |
| 4 | C1-Si2-C5-C6 18°; N8-C9-C10-C11 -52°; C9-C10-C11-C12 -58°; C10-C11-C12-C13 -95° | 1.8 |
| 5 | C1-Si2-C5-C6 174°; N8-C9-C10-C11 4°; C9-C10-C11-C12 75°; C10-C11-C12-C13 107°; hydrogen bond N16-H···N8 2.18 Å | 1.9 |

**FC(F)(F)O[C@@H]1CCCc2ncoc2C1**

| conformer | shape | ΔE (kJ/mol) |
| --- | --- | --- |
| 1 | F1-C2-O5-C6 179°; C2-O5-C6-C7 -113° | 0.0 |
| 2 | F1-C2-O5-C6 -58°; C2-O5-C6-C7 -128° | 3.1 |
| 3 | F1-C2-O5-C6 -82°; C2-O5-C6-C7 -171° | 4.6 |
| 4 | F1-C2-O5-C6 163°; C2-O5-C6-C7 -170° | 6.4 |

**C=C[C@@]1(C(N)=O)c2cc(C(C)=O)ccc2N[C@@H]1OCC**

| conformer | shape | ΔE (kJ/mol) |
| --- | --- | --- |
| 1 | C1-C2-C3-C4 -139°; C2-C3-C4-N5 136°; C3-C4-N5-H24 15°; C8-C9-C10-C11 1°; N16-C17-O18-C19 136° | 0.0 |
| 2 | C1-C2-C3-C4 -137°; C2-C3-C4-N5 132°; C3-C4-N5-H24 174°; C8-C9-C10-C11 178°; N16-C17-O18-C19 133° | 2.6 |
| 3 | C1-C2-C3-C4 -139°; C2-C3-C4-N5 137°; C3-C4-N5-H24 18°; C8-C9-C10-C11 0°; N16-C17-O18-C19 101° | 5.8 |
| 4 | C1-C2-C3-C4 -5°; C2-C3-C4-N5 126°; C3-C4-N5-H24 18°; C8-C9-C10-C11 2°; N16-C17-O18-C19 133° | 7.6 |
| 5 | C1-C2-C3-C4 145°; C2-C3-C4-N5 135°; C3-C4-N5-H24 10°; C8-C9-C10-C11 177°; N16-C17-O18-C19 139° | 8.4 |

**CCc1cc2cccc(C(F)(F)F)c2[nH]1**

| conformer | shape | ΔE (kJ/mol) |
| --- | --- | --- |
| 1 | C1-C2-C3-C4 115°; C8-C9-C10-F11 12° | 0.0 |
| 2 | C1-C2-C3-C4 115°; C8-C9-C10-F11 -177° | 2.6 |

**O=C1[C@@H](c2ccc([N+](=O)[O-])cc2)CC[C@@H]1[C@@H]1CO1**

| conformer | shape | ΔE (kJ/mol) |
| --- | --- | --- |
| 1 | C2-C3-C4-C5 118°; C6-C7-N8-O9 179°; C14-C15-C16-C17 27° | 0.0 |
| 2 | C2-C3-C4-C5 -136°; C6-C7-N8-O9 0°; C14-C15-C16-C17 28° | 0.6 |
| 3 | C2-C3-C4-C5 123°; C6-C7-N8-O9 1°; C14-C15-C16-C17 151° | 3.5 |
| 4 | C2-C3-C4-C5 -126°; C6-C7-N8-O9 -178°; C14-C15-C16-C17 151° | 4.2 |
| 5 | C2-C3-C4-C5 110°; C6-C7-N8-O9 179°; C14-C15-C16-C17 41° | 4.8 |